## Computed heats of reaction (isolated molecules, 298.15 K, from a machine-learned potential, ±0.7 kcal/mol)

reaction	type	ΔH (kcal/mol)	ΔG (kcal/mol)	log10 K
N#CC(O)(CCCl)c1ccco1 -> O=C(CCCl)c1ccco1 + C#N	reverse of the addition of hydrogen cyanide to the carbonyl group	6.1	-5.2	3.8